**Computed heats of reaction (isolated molecules, 298.15 K, ±3 kJ/mol)**

reaction: reaction enthalpy (kJ/mol); Gibbs energy of reaction (kJ/mol); log10 K
CC(C)N1CC(C#N)CC1=O + chlorine (ClCl) -> CC(C)N1CC(C#N)C(Cl)C1=O + hydrogen chloride (Cl): -108; -105; 18.4
CC(C)N1CC(C#N)CC1=O + chlorine (ClCl) -> CC(C)N1C(=O)CC(C#N)C1Cl + hydrogen chloride (Cl): -132; -128; 22.4
CC(C)N1CC(C#N)CC1=O + methane (C) -> hydrogen cyanide (C#N) + CC1CC(=O)N(C(C)C)C1: 30; 29; -5.0
CC(C)N1CC(C#N)CC1=O + water (O) -> CC(C)N1CC(C(N)=O)CC1=O: -78; -32; 5.6
CC(C)N1CC(C(=O)O)CC1=O + methane (C) -> ethane (CC) + CCN1CC(C(=O)O)CC1=O: 21; 15; -2.7
CC(C)N1CC(C(=O)O)CC1=O + methylamine (CN) -> CNC(=O)C1CC(=O)N(C(C)C)C1 + water (O): -29; -25; 4.3
CC(C)N1CC(C(=O)O)CC1=O -> CC(C)N1CCCC1=O + carbon dioxide (O=C=O): -27; -71; 12.5
CC(C)N1CC(C(=O)O)CC1=O + chlorine (ClCl) -> CC(CCl)N1CC(C(=O)O)CC1=O + hydrogen chloride (Cl): -120; -114; 20.0
CC(C)N1CC(C(C)(C)C)CC1=O + chlorine (ClCl) -> CC(C)N1CC(C(C)(C)C)C(Cl)C1=O + hydrogen chloride (Cl): -112; -109; 19.0
CC(C)N1CC(C(C)(C)C)CC1=O + methane (C) -> ethane (CC) + CC(C)C1CC(=O)N(C(C)C)C1: 16; 10; -1.7
CC(C)N1CC(C(C)(C)C)CC1=O + methane (C) -> isobutane (CC(C)C) + CC1CC(=O)N(C(C)C)C1: 16; 7; -1.3
CC(C)N1CC(C(C)(C)C)CC1=O + chlorine (ClCl) -> CC(C)N1CC(C(C)(C)CCl)CC1=O + hydrogen chloride (Cl): -120; -116; 20.3
CC(C)N1CC(C2CC2)CC1=O + hydrogen ([H][H]) -> CC(C)C1CC(=O)N(C(C)C)C1: -158; -124; 21.8
CC(C)N1CC(C2CC2)CC1=O + chlorine (ClCl) -> CC(C)N1CC(C2(Cl)CC2)CC1=O + hydrogen chloride (Cl): -126; -121; 21.3
CC(C)N1CC(C2CC2)CC1=O + methane (C) -> ethane (CC) + CCN1CC(C2CC2)CC1=O: 21; 15; -2.6
CC(C)N1CC(C2CC2)CC1=O + hydrogen ([H][H]) -> CCCC1CC(=O)N(C(C)C)C1: -150; -118; 20.7